## Calculated conformers (gas phase, atoms numbered as in the SMILES, hydrogens last, ±0.4 kJ/mol)

### CN[C@@]1(S(N)(=O)=O)CC[C@@H](C(N)=O)[C@H](C(=O)Oc2ccccn2)S1

conformer: shape, ΔE (kJ/mol)
1: C1-N2-C3-S4 58°; N2-C3-S4-N5 48°; C3-S4-N5-H29 -113°; C9-C10-C11-N12 -146°; C10-C11-N12-H36 -172°; N2 on C3 axial; S4 on C3 equatorial; C11 on C10 equatorial; C15 on C14 equatorial, 0.00
2: C1-N2-C3-S4 56°; N2-C3-S4-N5 -80°; C3-S4-N5-H29 -118°; C9-C10-C11-N12 -151°; C10-C11-N12-H36 -171°; hydrogen bond N12-H···N23 2.23 Å, 4.96
3: C1-N2-C3-S4 57°; N2-C3-S4-N5 -80°; C3-S4-N5-H29 -73°; C9-C10-C11-N12 -107°; C10-C11-N12-H36 -28°; N2 on C3 axial; S4 on C3 equatorial; C11 on C10 equatorial; C15 on C14 equatorial, 5.20
4: C1-N2-C3-S4 -177°; N2-C3-S4-N5 -62°; C3-S4-N5-H29 56°; C9-C10-C11-N12 -80°; C10-C11-N12-H36 -176°; hydrogen bond N2-H···O6 2.27 Å, 7.25
5: C1-N2-C3-S4 -70°; N2-C3-S4-N5 180°; C3-S4-N5-H29 100°; C9-C10-C11-N12 -157°; C10-C11-N12-H36 -6°; hydrogen bond N12-H···O16 2.18 Å, 10.40

### CN[C@@]1(S(N)(=O)=O)CC[C@H](C(N)=O)[C@@H](C(=O)Oc2ccccn2)S1

1: C1-N2-C3-S4 -178°; N2-C3-S4-N5 69°; C3-S4-N5-H29 75°; C9-C10-C11-N12 151°; C10-C11-N12-H36 15°; N2 on C3 equatorial; S4 on C3 axial; C11 on C10 equatorial; C15 on C14 equatorial; hydrogen bond N12-H···O16 2.18 Å, 0.00
2: C1-N2-C3-S4 -176°; N2-C3-S4-N5 73°; C3-S4-N5-H29 -98°; C9-C10-C11-N12 153°; C10-C11-N12-H36 13°; N2 on C3 equatorial; S4 on C3 axial; C11 on C10 equatorial; C15 on C14 equatorial; hydrogen bond N12-H···O16 2.26 Å, 0.72
3: C1-N2-C3-S4 -85°; N2-C3-S4-N5 -53°; C3-S4-N5-H29 -69°; C9-C10-C11-N12 66°; C10-C11-N12-H36 6°; N2 on C3 equatorial; S4 on C3 axial; C11 on C10 equatorial; C15 on C14 equatorial, 4.36
4: C1-N2-C3-S4 71°; N2-C3-S4-N5 -68°; C3-S4-N5-H29 -101°; C9-C10-C11-N12 159°; C10-C11-N12-H36 172°; hydrogen bond N12-H···O16 2.23 Å, 9.33
5: C1-N2-C3-S4 -88°; N2-C3-S4-N5 -54°; C3-S4-N5-H29 -124°; C9-C10-C11-N12 149°; C10-C11-N12-H36 10°; N2 on C3 equatorial; S4 on C3 axial; C11 on C10 equatorial; C15 on C14 equatorial, 10.72

### CN[C@@]1(S(N)(=O)=O)CCCC[C@@H](NOC(C)=O)C1

1: C1-N2-C3-S4 68°; N2-C3-S4-N5 163°; C3-S4-N5-H23 101°; C11-C12-N13-O14 163°; C12-N13-O14-C15 76°; hydrogen bond N5-H···O17 2.00 Å, 0.00
2: C1-N2-C3-S4 67°; N2-C3-S4-N5 -84°; C3-S4-N5-H23 -106°; C11-C12-N13-O14 -83°; C12-N13-O14-C15 -92°; hydrogen bond N5-H···O17 2.13 Å; hydrogen bond N13-H···O17 2.05 Å, 3.26
3: C1-N2-C3-S4 70°; N2-C3-S4-N5 -73°; C3-S4-N5-H23 124°; C11-C12-N13-O14 -61°; C12-N13-O14-C15 115°; hydrogen bond N13-H···O17 2.01 Å, 12.60
4: C1-N2-C3-S4 -73°; N2-C3-S4-N5 -55°; C3-S4-N5-H23 123°; C11-C12-N13-O14 -76°; C12-N13-O14-C15 -96°; hydrogen bond N13-H···O17 2.07 Å, 19.66
5: C1-N2-C3-S4 -163°; N2-C3-S4-N5 -48°; C3-S4-N5-H23 -124°; C11-C12-N13-O14 72°; C12-N13-O14-C15 116°; hydrogen bond N13-H···O17 2.02 Å, 20.63

### CN[C@@]1(S(N)(=O)=O)CCCC[C@H](NOC(C)=O)C1

1: C1-N2-C3-S4 -72°; N2-C3-S4-N5 -51°; C3-S4-N5-H23 -112°; C11-C12-N13-O14 163°; C12-N13-O14-C15 -92°; hydrogen bond N13-H···O17 2.07 Å, 0.00
2: C1-N2-C3-S4 -60°; N2-C3-S4-N5 -167°; C3-S4-N5-H23 -128°; C11-C12-N13-O14 -66°; C12-N13-O14-C15 -110°; hydrogen bond N13-H···O17 2.02 Å, 7.24
3: C1-N2-C3-S4 65°; N2-C3-S4-N5 -74°; C3-S4-N5-H23 -116°; C11-C12-N13-O14 62°; C12-N13-O14-C15 -116°; hydrogen bond N13-H···O17 2.01 Å, 8.31
4: C1-N2-C3-S4 -74°; N2-C3-S4-N5 71°; C3-S4-N5-H23 -117°; C11-C12-N13-O14 -180°; C12-N13-O14-C15 -86°, 11.61
5: C1-N2-C3-S4 70°; N2-C3-S4-N5 -97°; C3-S4-N5-H23 -87°; C11-C12-N13-O14 70°; C12-N13-O14-C15 115°; hydrogen bond N5-H···O17 2.18 Å, 13.91

### CN[C@@]1(S)[C@@H](C(=O)O)CC[C@@H]1C(F)F

1: C1-N2-C3-S4 62°; N2-C3-S4-H19 61°; C3-C5-C6-O7 -9°; C5-C6-O8-H21 178°; C10-C11-C12-F13 -48°; hydrogen bond N2-H···O7 2.15 Å, 0.00
2: C1-N2-C3-S4 -47°; N2-C3-S4-H19 -70°; C3-C5-C6-O7 78°; C5-C6-O8-H21 179°; C10-C11-C12-F13 -172°, 7.95
3: C1-N2-C3-S4 -71°; N2-C3-S4-H19 -44°; C3-C5-C6-O7 28°; C5-C6-O8-H21 -177°; C10-C11-C12-F13 59°, 11.73
4: C1-N2-C3-S4 71°; N2-C3-S4-H19 59°; C3-C5-C6-O7 100°; C5-C6-O8-H21 178°; C10-C11-C12-F13 66°, 12.67
5: C1-N2-C3-S4 62°; N2-C3-S4-H19 57°; C3-C5-C6-O7 80°; C5-C6-O8-H21 178°; C10-C11-C12-F13 70°, 14.27

### CN[C@@]1(S)[C@H](C(=O)O)CC[C@H]1C(F)F

1: C1-N2-C3-S4 53°; N2-C3-S4-H19 59°; C3-C5-C6-O7 27°; C5-C6-O8-H21 -177°; C10-C11-C12-F13 -71°; hydrogen bond N2-H···O7 2.27 Å, 0.00
2: C1-N2-C3-S4 53°; N2-C3-S4-H19 156°; C3-C5-C6-O7 -115°; C5-C6-O8-H21 -177°; C10-C11-C12-F13 -70°, 6.65
3: C1-N2-C3-S4 57°; N2-C3-S4-H19 -104°; C3-C5-C6-O7 27°; C5-C6-O8-H21 -177°; C10-C11-C12-F13 -71°; hydrogen bond N2-H···O7 2.26 Å, 6.92
4: C1-N2-C3-S4 49°; N2-C3-S4-H19 55°; C3-C5-C6-O7 26°; C5-C6-O8-H21 -177°; C10-C11-C12-F13 -160°; hydrogen bond N2-H···O7 2.22 Å, 10.80
5: C1-N2-C3-S4 53°; N2-C3-S4-H19 -83°; C3-C5-C6-O7 37°; C5-C6-O8-H21 -177°; C10-C11-C12-F13 -159°; hydrogen bond N2-H···O7 2.17 Å, 17.52